## Calculated bond dissociation enthalpy by substituent (isolated molecules, 298.15 K, machine-learned potential, ±0.6 kcal/mol)

| substituent | molecule | product | bond dissociation enthalpy (kcal/mol) |
| --- | --- | --- | --- |
| benzyl | C=CCOc1cccc(Cc2ccccc2)c1 | C=CCOc1[c]ccc(Cc2ccccc2)c1 + [H] | 113.7 |
| trifluoromethyl | C=CCOc1cccc(C(F)(F)F)c1 | C=CCOc1[c]ccc(C(F)(F)F)c1 + [H] | 113.2 |
| ethynyl | C#Cc1cccc(OCC=C)c1 | C#Cc1cc[c]c(OCC=C)c1 + [H] | 113.1 |
| cyclopropyl | C=CCOc1cccc(C2CC2)c1 | C=CCOc1[c]ccc(C2CC2)c1 + [H] | 113.0 |
| H | C=CCOc1ccccc1 | C=CCOc1[c]cccc1 + [H] | 112.5 |
| carboxy | C=CCOc1cccc(C(=O)O)c1 | C=CCOc1[c]ccc(C(=O)O)c1 + [H] | 113.2 |
| acetoxy | C=CCOc1cccc(OC(C)=O)c1 | C=CCOc1[c]ccc(OC(C)=O)c1 + [H] | 113.5 |
| aminomethyl | C=CCOc1cccc(CN)c1 | C=CCOc1[c]ccc(CN)c1 + [H] | 112.8 |
| methylthio | C=CCOc1cccc(SC)c1 | C=CCOc1[c]ccc(SC)c1 + [H] | 113.3 |
| cyano | C=CCOc1cccc(C#N)c1 | C=CCOc1[c]ccc(C#N)c1 + [H] | 113.3 |
| acetyl | C=CCOc1cccc(C(C)=O)c1 | C=CCOc1[c]ccc(C(C)=O)c1 + [H] | 113.5 |
| dimethylamino | C=CCOc1cccc(N(C)C)c1 | C=CCOc1[c]ccc(N(C)C)c1 + [H] | 113.6 |
| ethyl | C=CCOc1cccc(CC)c1 | C=CCOc1[c]ccc(CC)c1 + [H] | 112.8 |
| isopropyl | C=CCOc1cccc(C(C)C)c1 | C=CCOc1[c]ccc(C(C)C)c1 + [H] | 112.8 |
| bromo | C=CCOc1cccc(Br)c1 | C=CCOc1[c]ccc(Br)c1 + [H] | 113.4 |
| chloro | C=CCOc1cccc(Cl)c1 | C=CCOc1[c]ccc(Cl)c1 + [H] | 113.4 |
| methylsulfonyl | C=CCOc1cccc(S(C)(=O)=O)c1 | C=CCOc1[c]ccc(S(C)(=O)=O)c1 + [H] | 113.6 |
| tert-butyl | C=CCOc1cccc(C(C)(C)C)c1 | C=CCOc1[c]ccc(C(C)(C)C)c1 + [H] | 112.9 |
| amino | C=CCOc1cccc(N)c1 | C=CCOc1[c]ccc(N)c1 + [H] | 113.5 |
| hydroxy | C=CCOc1cccc(O)c1 | C=CCOc1[c]ccc(O)c1 + [H] | 113.6 |
| fluoro | C=CCOc1cccc(F)c1 | C=CCOc1[c]ccc(F)c1 + [H] | 113.6 |
| formyl | C=CCOc1cccc(C=O)c1 | C=CCOc1[c]ccc(C=O)c1 + [H] | 113.6 |
| hydroxymethyl | C=CCOc1cccc(CO)c1 | C=CCOc1[c]ccc(CO)c1 + [H] | 113.1 |
| methyl | C=CCOc1cccc(C)c1 | C=CCOc1[c]ccc(C)c1 + [H] | 112.8 |
| acetamido | C=CCOc1cccc(NC(C)=O)c1 | C=CCOc1[c]ccc(NC(C)=O)c1 + [H] | 114.2 |
| methoxycarbonyl | C=CCOc1cccc(C(=O)OC)c1 | C=CCOc1[c]ccc(C(=O)OC)c1 + [H] | 113.3 |
| methoxy | C=CCOc1cccc(OC)c1 | C=CCOc1[c]ccc(OC)c1 + [H] | 113.6 |
| nitro | C=CCOc1cccc([N+](=O)[O-])c1 | C=CCOc1[c]ccc([N+](=O)[O-])c1 + [H] | 113.7 |
| mercapto | C=CCOc1cccc(S)c1 | C=CCOc1[c]ccc(S)c1 + [H] | 113.3 |
| vinyl | C=CCOc1cccc(C=C)c1 | C=CCOc1[c]ccc(C=C)c1 + [H] | 113.0 |
| phenyl | C=CCOc1cccc(-c2ccccc2)c1 | C=CCOc1[c]ccc(-c2ccccc2)c1 + [H] | 112.9 |
| carbamoyl | C=CCOc1cccc(C(N)=O)c1 | C=CCOc1[c]ccc(C(N)=O)c1 + [H] | 113.5 |

| substituent | molecule | product | bond dissociation enthalpy (kcal/mol) |
| --- | --- | --- | --- |
| difluoromethyl | FC(F)Cc1cccc(C2CC2)c1 | [CH2]C(F)F + [c]1cccc(C2CC2)c1 | 105.1 |
| allyl | C=CCCc1cccc(C2CC2)c1 | [CH2]CC=C + [c]1cccc(C2CC2)c1 | 102.9 |
| carboxymethyl | O=C(O)CCc1cccc(C2CC2)c1 | [CH2]CC(=O)O + [c]1cccc(C2CC2)c1 | 102.7 |
| ethyl | CCCc1cccc(C2CC2)c1 | [CH2]CC + [c]1cccc(C2CC2)c1 | 102.6 |
| 4-methylphenyl | Cc1ccc(Cc2cccc(C3CC3)c2)cc1 | [CH2]c1ccc(C)cc1 + [c]1cccc(C2CC2)c1 | 90.5 |
| H | Cc1cccc(C2CC2)c1 | [CH3] + [c]1cccc(C2CC2)c1 | 102.9 |
| methyl | CCc1cccc(C2CC2)c1 | [CH2]C + [c]1cccc(C2CC2)c1 | 102.0 |
| hydroxymethyl | OCCc1cccc(C2CC2)c1 | [CH2]CO + [c]1cccc(C2CC2)c1 | 104.2 |
| chloromethyl | ClCCc1cccc(C2CC2)c1 | [CH2]CCl + [c]1cccc(C2CC2)c1 | 102.1 |
| fluoromethyl | FCCc1cccc(C2CC2)c1 | [CH2]CF + [c]1cccc(C2CC2)c1 | 103.6 |

| substituent | molecule | product | bond dissociation enthalpy (kcal/mol) |
| --- | --- | --- | --- |
| formyl | O=CCOC(=O)c1cccc(CO)c1 | O=CCOC(=O)c1cc[c]c(CO)c1 + [H] | 113.0 |
| tert-butyl | CC(C)(C)COC(=O)c1cccc(CO)c1 | CC(C)(C)COC(=O)c1cc[c]c(CO)c1 + [H] | 112.8 |
| trifluoromethyl | O=C(OCC(F)(F)F)c1cccc(CO)c1 | O=C(OCC(F)(F)F)c1cc[c]c(CO)c1 + [H] | 113.1 |
| phenyl | O=C(OCc1ccccc1)c1cccc(CO)c1 | O=C(OCc1ccccc1)c1cc[c]c(CO)c1 + [H] | 112.9 |
| acetoxy | CC(=O)OCOC(=O)c1cccc(CO)c1 | CC(=O)OCOC(=O)c1cc[c]c(CO)c1 + [H] | 113.6 |
| H | COC(=O)c1cccc(CO)c1 | COC(=O)c1cc[c]c(CO)c1 + [H] | 113.0 |
| cyclopropyl | O=C(OCC1CC1)c1cccc(CO)c1 | O=C(OCC1CC1)c1cc[c]c(CO)c1 + [H] | 113.5 |
| acetamido | CC(=O)NCOC(=O)c1cccc(CO)c1 | CC(=O)NCOC(=O)c1cc[c]c(CO)c1 + [H] | 113.6 |
| vinyl | C=CCOC(=O)c1cccc(CO)c1 | C=CCOC(=O)c1cc[c]c(CO)c1 + [H] | 113.5 |
| methylsulfonyl | CS(=O)(=O)COC(=O)c1cccc(CO)c1 | CS(=O)(=O)COC(=O)c1cc[c]c(CO)c1 + [H] | 113.8 |
| aminomethyl | NCCOC(=O)c1cccc(CO)c1 | NCCOC(=O)c1cc[c]c(CO)c1 + [H] | 112.8 |
| carboxy | O=C(O)COC(=O)c1cccc(CO)c1 | O=C(O)COC(=O)c1cc[c]c(CO)c1 + [H] | 113.1 |
| ethynyl | C#CCOC(=O)c1cccc(CO)c1 | C#CCOC(=O)c1cc[c]c(CO)c1 + [H] | 113.6 |
| hydroxymethyl | O=C(OCCO)c1cccc(CO)c1 | O=C(OCCO)c1cc[c]c(CO)c1 + [H] | 112.8 |
| amino | NCOC(=O)c1cccc(CO)c1 | NCOC(=O)c1cc[c]c(CO)c1 + [H] | 112.1 |
| nitro | O=C(OC[N+](=O)[O-])c1cccc(CO)c1 | O=C(OC[N+](=O)[O-])c1cc[c]c(CO)c1 + [H] | 113.7 |
| carbamoyl | NC(=O)COC(=O)c1cccc(CO)c1 | NC(=O)COC(=O)c1cc[c]c(CO)c1 + [H] | 112.9 |
| mercapto | O=C(OCS)c1cccc(CO)c1 | O=C(OCS)c1cc[c]c(CO)c1 + [H] | 113.6 |
| fluoro | O=C(OCF)c1cccc(CO)c1 | O=C(OCF)c1cc[c]c(CO)c1 + [H] | 112.7 |
| bromo | O=C(OCBr)c1cccc(CO)c1 | O=C(OCBr)c1cc[c]c(CO)c1 + [H] | 113.7 |
| acetyl | CC(=O)COC(=O)c1cccc(CO)c1 | CC(=O)COC(=O)c1cc[c]c(CO)c1 + [H] | 113.5 |
| isopropyl | CC(C)COC(=O)c1cccc(CO)c1 | CC(C)COC(=O)c1cc[c]c(CO)c1 + [H] | 113.3 |
| dimethylamino | CN(C)COC(=O)c1cccc(CO)c1 | CN(C)COC(=O)c1cc[c]c(CO)c1 + [H] | 113.5 |
| cyano | N#CCOC(=O)c1cccc(CO)c1 | N#CCOC(=O)c1cc[c]c(CO)c1 + [H] | 113.2 |
| chloro | O=C(OCCl)c1cccc(CO)c1 | O=C(OCCl)c1cc[c]c(CO)c1 + [H] | 113.7 |
| methyl | CCOC(=O)c1cccc(CO)c1 | CCOC(=O)c1cc[c]c(CO)c1 + [H] | 113.5 |
| methylthio | CSCOC(=O)c1cccc(CO)c1 | CSCOC(=O)c1cc[c]c(CO)c1 + [H] | 113.6 |
| hydroxy | O=C(OCO)c1cccc(CO)c1 | O=C(OCO)c1cc[c]c(CO)c1 + [H] | 113.1 |
| ethyl | CCCOC(=O)c1cccc(CO)c1 | CCCOC(=O)c1cc[c]c(CO)c1 + [H] | 113.5 |
| methoxy | COCOC(=O)c1cccc(CO)c1 | COCOC(=O)c1cc[c]c(CO)c1 + [H] | 112.8 |
| methoxycarbonyl | COC(=O)COC(=O)c1cccc(CO)c1 | COC(=O)COC(=O)c1cc[c]c(CO)c1 + [H] | 113.5 |